Calculated proton affinities (gas phase, 298.15 K, from a machine-learned potential, ±2 kJ/mol)

O=C(O)CN=CCF:

ion formed: atom | proton affinity (kJ/mol)
- O=C(O)C[NH+]=CCF: N | 911
- OC(=[OH+])CN=CCF: O | 847

O=C(O)CN=CCS:

- O=C(O)C[NH+]=CCS: N | 916
- O=C(O)CN=CC[SH2+]: S | 813

O=C(O)CN=CC[N+](=O)[O-]:

- O=C(O)C[NH+]=CC[N+](=O)[O-]: N | 884
- O=[N+]([O-])CC=NCC(O)=[OH+]: O | 831
- O=C([OH2+])CN=CC[N+](=O)[O-]: O | 762

O=CCC=NCC(=O)O:

- O=CCC=[NH+]CC(=O)O: N | 931
- O=CCC=NCC(O)=[OH+]: O | 870

O=CCC=NCC1CC1:

- O=CCC=[NH+]CC1CC1: N | 958

O=CCC=NCCc1ccccc1:

- O=CCC=[NH+]CCc1ccccc1: N | 966

O=CCC=NCO:

- O=CCC=[NH+]CO: N | 936
- O=CCC=NC[OH2+]: O | 826

O=CCC=NCS:

- O=CCC=[NH+]CS: N | 928
- O=CCC=NC[SH2+]: S | 793